# Computed reaction thermochemistry (isolated molecules, 298.15 K, ±4 kJ/mol)

| reaction | type | ΔH (kJ/mol) | Gibbs energy of reaction (kJ/mol) |
| --- | --- | --- | --- |
| c1ncc2nsnc2n1 + chlorine (ClCl) ⇌ Clc1ncnc2nsnc12 + hydrogen chloride (Cl) | chlorination of the aromatic ring | -125 | -123 |
| c1ncc2nsnc2n1 + nitric acid (O[N+](=O)[O-]) ⇌ O=[N+]([O-])c1ncc2nsnc2n1 + water (O) | nitration of the aromatic ring with nitric acid | -93 | -88 |
| c1ncc2nsnc2n1 + chlorine (ClCl) ⇌ Clc1ncc2nsnc2n1 + hydrogen chloride (Cl) | chlorination of the aromatic ring | -121 | -119 |
| c1ncc2nsnc2n1 + nitric acid (O[N+](=O)[O-]) ⇌ O=[N+]([O-])c1ncnc2nsnc12 + water (O) | nitration of the aromatic ring with nitric acid | -89 | -85 |
| c1ncc2ocnc2n1 + chlorine (ClCl) ⇌ Clc1ncc2ocnc2n1 + hydrogen chloride (Cl) | chlorination of the aromatic ring | -119 | -117 |
| c1ncc2ocnc2n1 + nitric acid (O[N+](=O)[O-]) ⇌ O=[N+]([O-])c1ncnc2ncoc12 + water (O) | nitration of the aromatic ring with nitric acid | -95 | -90 |
| c1ncc2ocnc2n1 + nitric acid (O[N+](=O)[O-]) ⇌ O=[N+]([O-])c1nc2ncncc2o1 + water (O) | nitration of the aromatic ring with nitric acid | -68 | -63 |
| c1ncc2ocnc2n1 + chlorine (ClCl) ⇌ Clc1ncnc2ncoc12 + hydrogen chloride (Cl) | chlorination of the aromatic ring | -122 | -120 |
| c1ncc2oncc2n1 + chlorine (ClCl) ⇌ Clc1noc2cncnc12 + hydrogen chloride (Cl) | chlorination of the aromatic ring | -104 | -102 |
| c1ncc2oncc2n1 + chlorine (ClCl) ⇌ Clc1ncnc2cnoc12 + hydrogen chloride (Cl) | chlorination of the aromatic ring | -122 | -120 |
| c1ncc2oncc2n1 + nitric acid (O[N+](=O)[O-]) ⇌ O=[N+]([O-])c1ncnc2cnoc12 + water (O) | nitration of the aromatic ring with nitric acid | -91 | -86 |
| c1ncc2oncc2n1 + nitric acid (O[N+](=O)[O-]) ⇌ O=[N+]([O-])c1ncc2oncc2n1 + water (O) | nitration of the aromatic ring with nitric acid | -95 | -90 |
| c1ncc2sccc2n1 + nitric acid (O[N+](=O)[O-]) ⇌ O=[N+]([O-])c1csc2cncnc12 + water (O) | nitration of the aromatic ring with nitric acid | -93 | -87 |
| c1ncc2sccc2n1 + chlorine (ClCl) ⇌ Clc1ncc2sccc2n1 + hydrogen chloride (Cl) | chlorination of the aromatic ring | -123 | -121 |
| c1ncc2sccc2n1 + chlorine (ClCl) ⇌ Clc1ncnc2ccsc12 + hydrogen chloride (Cl) | chlorination of the aromatic ring | -131 | -129 |
| c1ncc2sccc2n1 + nitric acid (O[N+](=O)[O-]) ⇌ O=[N+]([O-])c1ncc2sccc2n1 + water (O) | nitration of the aromatic ring with nitric acid | -103 | -98 |
| c1ncc2scnc2n1 + chlorine (ClCl) ⇌ Clc1ncnc2ncsc12 + hydrogen chloride (Cl) | chlorination of the aromatic ring | -129 | -127 |
| c1ncc2scnc2n1 + nitric acid (O[N+](=O)[O-]) ⇌ O=[N+]([O-])c1ncnc2ncsc12 + water (O) | nitration of the aromatic ring with nitric acid | -113 | -107 |
| c1ncc2scnc2n1 + chlorine (ClCl) ⇌ Clc1nc2ncncc2s1 + hydrogen chloride (Cl) | chlorination of the aromatic ring | -114 | -112 |
| c1ncc2scnc2n1 + nitric acid (O[N+](=O)[O-]) ⇌ O=[N+]([O-])c1ncc2scnc2n1 + water (O) | nitration of the aromatic ring with nitric acid | -98 | -93 |
| c1ncn(CSC2CCCC3CCNCC32)n1 + nitric acid (O[N+](=O)[O-]) ⇌ O=[N+]([O-])c1ncnn1CSC1CCCC2CCNCC21 + water (O) | nitration of the aromatic ring with nitric acid | -66 | -59 |
| c1ncn(CSC2CCCC3CCNCC32)n1 + chlorine (ClCl) ⇌ ClC1CCC(SCn2cncn2)C2CNCCC12 + hydrogen chloride (Cl) | chlorination of a saturated carbon | -123 | -119 |
| c1ncn(CSC2CCCC3CCNCC32)n1 + chlorine (ClCl) ⇌ Clc1ncn(CSC2CCCC3CCNCC32)n1 + hydrogen chloride (Cl) | chlorination of the aromatic ring | -89 | -85 |
| c1ncn(CSC2CCCC3CCNCC32)n1 + hydrogen peroxide (OO) ⇌ O=S(Cn1cncn1)C1CCCC2CCNCC21 + water (O) | oxidation of the sulfur atom with hydrogen peroxide | -207 | -200 |
| c1ncn(CSC2CCCC3CCNCC32)n1 + nitric acid (O[N+](=O)[O-]) ⇌ O=[N+]([O-])c1ncn(CSC2CCCC3CCNCC32)n1 + water (O) | nitration of the aromatic ring with nitric acid | -83 | -74 |
| c1ncn(CSC2CCCC3CCNCC32)n1 + chlorine (ClCl) ⇌ ClC1CCC2CCNCC2C1SCn1cncn1 + hydrogen chloride (Cl) | chlorination of a saturated carbon | -126 | -122 |
| c1ncn(CSC2CCCC3CCNCC32)n1 + chlorine (ClCl) ⇌ Clc1ncnn1CSC1CCCC2CCNCC21 + hydrogen chloride (Cl) | chlorination of the aromatic ring | -98 | -92 |
| c1nnc(CCC23CCCC2OCO3)s1 + chlorine (ClCl) ⇌ ClC(CC12CCCC1OCO2)c1nncs1 + hydrogen chloride (Cl) | chlorination of a saturated carbon | -109 | -105 |
| c1nnc(CCC23CCCC2OCO3)s1 + methane (C) ⇌ CCC12CCCC1OCO2 + Cc1nncs1 | exchange of groups with methane | 12 | 0 |
| c1nnc(CCC23CCCC2OCO3)s1 + methane (C) ⇌ CC12CCCC1OCO2 + CCc1nncs1 | exchange of groups with methane | 12 | 1 |
| c1nnc(CCC23CCCC2OCO3)s1 + chlorine (ClCl) ⇌ Clc1nnc(CCC23CCCC2OCO3)s1 + hydrogen chloride (Cl) | chlorination of the aromatic ring | -103 | -98 |
| c1nnc(CCC23CCCC2OCO3)s1 + chlorine (ClCl) ⇌ ClC12CCCC1(CCc1nncs1)OCO2 + hydrogen chloride (Cl) | chlorination of a saturated carbon | -139 | -133 |
| c1nnc(CCC23CCCC2OCO3)s1 + nitric acid (O[N+](=O)[O-]) ⇌ O=[N+]([O-])c1nnc(CCC23CCCC2OCO3)s1 + water (O) | nitration of the aromatic ring with nitric acid | -86 | -80 |
| c1nnc(COC2CCSC3NCCCC23)s1 + chlorine (ClCl) ⇌ ClC1CNC2SCCC(OCc3nncs3)C2C1 + hydrogen chloride (Cl) | chlorination of a saturated carbon | -116 | -114 |
| c1nnc(COC2CCSC3NCCCC23)s1 + hydrogen peroxide (OO) ⇌ O=S1CCC(OCc2nncs2)C2CCCNC21 + water (O) | oxidation of the sulfur atom with hydrogen peroxide | -205 | -198 |
| c1nnc(COC2CCSC3NCCCC23)s1 + nitric acid (O[N+](=O)[O-]) ⇌ O=[N+]([O-])c1nnc(COC2CCSC3NCCCC23)s1 + water (O) | nitration of the aromatic ring with nitric acid | -83 | -77 |
| c1nnc(COC2CCSC3NCCCC23)s1 + methane (C) ⇌ COC1CCSC2NCCCC12 + Cc1nncs1 | exchange of groups with methane | 38 | 21 |
| c1nnc(COC2CCSC3NCCCC23)s1 + chlorine (ClCl) ⇌ ClC1CCC2C(OCc3nncs3)CCSC2N1 + hydrogen chloride (Cl) | chlorination of a saturated carbon | -127 | -127 |
| c1nnc(COC2CCSC3NCCCC23)s1 + chlorine (ClCl) ⇌ Clc1nnc(COC2CCSC3NCCCC23)s1 + hydrogen chloride (Cl) | chlorination of the aromatic ring | -106 | -103 |
| c1nnc(OC2CC3OCCCCC3CN2)s1 + chlorine (ClCl) ⇌ ClC12CCCCOC1CC(Oc1nncs1)NC2 + hydrogen chloride (Cl) | chlorination of a saturated carbon | -131 | -125 |
| c1nnc(OC2CC3OCCCCC3CN2)s1 + chlorine (ClCl) ⇌ Clc1nnc(OC2CC3OCCCCC3CN2)s1 + hydrogen chloride (Cl) | chlorination of the aromatic ring | -113 | -110 |
| c1nnc(OC2CC3OCCCCC3CN2)s1 + chlorine (ClCl) ⇌ ClC12CC(Oc3nncs3)NCC1CCCCO2 + hydrogen chloride (Cl) | chlorination of a saturated carbon | -147 | -142 |
| c1nnc(OC2CC3OCCCCC3CN2)s1 + nitric acid (O[N+](=O)[O-]) ⇌ O=[N+]([O-])c1nnc(OC2CC3OCCCCC3CN2)s1 + water (O) | nitration of the aromatic ring with nitric acid | -97 | -90 |
| c1nnc2[nH]nnc2n1 + chlorine (ClCl) ⇌ Clc1nnc2[nH]nnc2n1 + hydrogen chloride (Cl) | chlorination of the aromatic ring | -112 | -110 |
| c1nnc2[nH]nnc2n1 + nitric acid (O[N+](=O)[O-]) ⇌ O=[N+]([O-])c1nnc2[nH]nnc2n1 + water (O) | nitration of the aromatic ring with nitric acid | -81 | -76 |
| c1nnc2c(n1)C1NCCCC1SC2 + hydrogen peroxide (OO) ⇌ O=S1Cc2nncnc2C2NCCCC21 + water (O) | oxidation of the sulfur atom with hydrogen peroxide | -211 | -205 |
| c1nnc2c(n1)C1NCCCC1SC2 + nitric acid (O[N+](=O)[O-]) ⇌ O=[N+]([O-])c1nnc2c(n1)C1NCCCC1SC2 + water (O) | nitration of the aromatic ring with nitric acid | -84 | -79 |
| c1nnc2c(n1)C1NCCCC1SC2 + chlorine (ClCl) ⇌ Clc1nnc2c(n1)C1NCCCC1SC2 + hydrogen chloride (Cl) | chlorination of the aromatic ring | -109 | -106 |
| c1nnc2c(n1)C1NCCCC1SC2 + chlorine (ClCl) ⇌ ClC1CCNC2c3ncnnc3CSC12 + hydrogen chloride (Cl) | chlorination of a saturated carbon | -115 | -112 |
| c1nnc2c(n1)C1NCCCC1SC2 + chlorine (ClCl) ⇌ ClC1CNC2c3ncnnc3CSC2C1 + hydrogen chloride (Cl) | chlorination of a saturated carbon | -129 | -126 |